**Conformers, computed (gas phase, atoms numbered as in the SMILES, hydrogens last, from a machine-learned potential, ±0.4 kJ/mol)**

C=C(C/C=C\O[C@H]1CC[C@@H](NC)OC1)c1nnc(F)s1:

conformer	shape	relative energy (kJ/mol)
1	C1-C2-C3-C4 -109°; C2-C3-C4-C5 -124°; C4-C5-O6-C7 170°; C5-O6-C7-C8 161°; C9-C10-N11-C12 59°; O6 on C7 axial; N11 on C10 equatorial	0.00
2	C1-C2-C3-C4 8°; C2-C3-C4-C5 -97°; C4-C5-O6-C7 159°; C5-O6-C7-C8 166°; C9-C10-N11-C12 176°; O6 on C7 equatorial; N11 on C10 axial	4.85
3	C1-C2-C3-C4 -110°; C2-C3-C4-C5 110°; C4-C5-O6-C7 -157°; C5-O6-C7-C8 69°; C9-C10-N11-C12 180°	7.31
4	C1-C2-C3-C4 -107°; C2-C3-C4-C5 93°; C4-C5-O6-C7 161°; C5-O6-C7-C8 163°; C9-C10-N11-C12 -68°; O6 on C7 equatorial; N11 on C10 axial	10.87
5	C1-C2-C3-C4 -107°; C2-C3-C4-C5 -122°; C4-C5-O6-C7 153°; C5-O6-C7-C8 -54°; C9-C10-N11-C12 -64°; O6 on C7 equatorial; N11 on C10 axial	17.40

NCC=C=Cc1ccc([N+](=O)[O-])cc1:

conformer	shape	relative energy (kJ/mol)
1	H15-N1-C2-C3 58°; N1-C2-C3-C4 -1°; C4-C5-C6-C7 -178°; C8-C9-N10-O11 0°	0.00
2	H15-N1-C2-C3 -173°; N1-C2-C3-C4 -124°; C4-C5-C6-C7 -176°; C8-C9-N10-O11 0°	2.32
3	H15-N1-C2-C3 56°; N1-C2-C3-C4 -114°; C4-C5-C6-C7 1°; C8-C9-N10-O11 -180°	2.33
4	H15-N1-C2-C3 56°; N1-C2-C3-C4 -117°; C4-C5-C6-C7 3°; C8-C9-N10-O11 -180°	2.58

FCC[C@H](Br)C1CC1:

conformer	shape	relative energy (kJ/mol)
1	F1-C2-C3-C4 -61°; C2-C3-C4-Br5 -66°; C3-C4-C6-C7 -157°	0.00
2	F1-C2-C3-C4 58°; C2-C3-C4-Br5 -177°; C3-C4-C6-C7 -92°	2.08
3	F1-C2-C3-C4 -174°; C2-C3-C4-Br5 -63°; C3-C4-C6-C7 -89°	5.14
4	F1-C2-C3-C4 72°; C2-C3-C4-Br5 65°; C3-C4-C6-C7 -86°	5.74
5	F1-C2-C3-C4 -61°; C2-C3-C4-Br5 -66°; C3-C4-C6-C7 155°	6.11

18
FCC[C@H](Br)C1CC1 conformer 1, 0.00 kJ/mol
F -0.41 2.06 -2.10
C -0.72 2.42 -0.79
C -0.09 1.43 0.16
C -0.56 0.00 -0.04
Br -2.46 -0.13 0.44
C 0.22 -0.98 0.77
C 0.25 -2.42 0.34
C 1.47 -1.55 0.14
H -0.34 3.42 -0.62
H -1.81 2.42 -0.70
H -0.28 1.75 1.19
H 1.00 1.44 0.00
H -0.54 -0.26 -1.09
H 0.25 -0.79 1.83
H -0.32 -2.67 -0.54
H 0.28 -3.17 1.10
H 1.71 -1.24 -0.87
H 2.32 -1.72 0.78

18
FCC[C@H](Br)C1CC1 conformer 2, 2.08 kJ/mol
F 1.22 -2.10 0.63
C 0.10 -2.07 -0.20
C -1.01 -1.30 0.47
C -0.60 0.13 0.80
Br -2.10 0.97 1.76
C -0.24 0.96 -0.39
C 1.21 0.99 -0.81
C 0.58 2.20 -0.18
H -0.20 -3.11 -0.38
H 0.41 -1.62 -1.14
H -1.87 -1.28 -0.21
H -1.31 -1.81 1.38
H 0.21 0.13 1.52
H -0.98 0.99 -1.17
H 1.42 1.02 -1.87
H 1.91 0.42 -0.22
H 0.37 3.05 -0.81
H 0.86 2.44 0.83

18
FCC[C@H](Br)C1CC1 conformer 3, 5.14 kJ/mol
F -3.12 1.54 1.28
C -2.40 0.38 1.04
C -0.97 0.74 0.73
C -0.12 -0.44 0.30
Br 0.01 -1.75 1.77
C 1.26 -0.05 -0.12
C 1.47 0.31 -1.57
C 2.04 -0.97 -1.01
H -2.48 -0.25 1.92
H -2.87 -0.13 0.20
H -0.51 1.23 1.59
H -0.96 1.46 -0.09
H -0.61 -1.00 -0.50
H 1.81 0.52 0.62
H 2.15 1.12 -1.79
H 0.62 0.23 -2.23
H 3.10 -1.03 -0.86
H 1.56 -1.89 -1.29

18
FCC[C@H](Br)C1CC1 conformer 4, 5.74 kJ/mol
F -2.27 -0.70 -0.71
C -1.51 -0.24 -1.78
C -0.50 0.77 -1.32
C 0.68 0.24 -0.51
Br 1.76 -0.95 -1.66
C 0.33 -0.48 0.75
C 0.14 0.35 1.99
C 1.34 -0.55 1.85
H -1.03 -1.11 -2.24
H -2.20 0.20 -2.49
H -1.01 1.51 -0.69
H -0.11 1.30 -2.19
H 1.37 1.05 -0.29
H -0.34 -1.33 0.63
H -0.64 0.07 2.67
H 0.31 1.42 1.90
H 1.37 -1.45 2.44
H 2.30 -0.09 1.66